Isomers, calculated (gas phase, 298.15 K):

C12H13FS (±0.2 kcal/mol)

isomer: ΔH relative to the lowest isomer listed (kcal/mol)
- Fc1ccc([C@@H]2CCC=C[C@H]2S)cc1: 0.0
- Fc1ccc([C@@H]2CCC=C[C@@H]2S)cc1: 0.0

C15H24N2OS (±0.3 kcal/mol)

- CSc1ccc(C[C@@H]2CCCCC[C@H]2O)c(NN)c1: 0.3
- CSc1ccc(C[C@@H]2CCCCC[C@@H]2O)c(NN)c1: 0.0

C9H9BN4O3 (±0.7 kcal/mol)

- O=C(CB(O)O)Nc1cccc2nncnc12: 2.2
- O=C(Cc1n[nH]c(B(O)O)n1)c1cccnc1: 0.0

C6H10N2O4 (±0.5 kcal/mol)

- CON1CC[C@@H]([N+](=O)[O-])CC1=O: 118.2
- CN(C)COC(=O)/C=C/[N+](=O)[O-]: 105.3
- N[C@@H](C(=O)OC[N+](=O)[O-])C1CC1: 103.2
- N[C@@H](C(=O)OCC1CC1)[N+](=O)[O-]: 100.8
- COC(=O)CN(C=O)CC(N)=O: 4.5
- NC(=O)[C@@H]1CN(C(=O)O)CCO1: 0.0

C7H10O4 (±0.2 kcal/mol)

- COC(=O)[C@@H]1C[C@H](C)C(=O)O1: 1.3
- COC(=O)[C@@H]1C[C@@H](C)C(=O)O1: 0.0

C8H9NO2 (±0.5 kcal/mol)

- C=C/C=C(\CO)C(=O)CC#N: 61.1
- CC(=O)Cc1cc[nH]c(=O)c1: 19.2
- CC(=O)Cc1ccnc(O)c1: 19.0
- O=C(NCO)c1ccccc1: 14.5
- O=C(O)NCc1ccccc1: 3.5
- Cc1ccc(NC(=O)O)cc1: 0.0

C10H12N2OS (±0.2 kcal/mol)

- C#C[C@@H](O)[C@@H]1Cc2csc(NN)c2C1: 0.0
- C#C[C@@H](O)[C@H]1Cc2csc(NN)c2C1: 0.0

C4H9BrO (±0.3 kcal/mol)

- CCCOCBr: 9.1
- C[C@@H](Br)CCO: 0.0